A distorted molecule: calculated positions (Å) and forces (eV/Å, ±0.009); atoms in the order of the SMILES, hydrogens last

**N=C(COC(F)(F)F)OCC1CCC1**

Energy above the relaxed shape: 0.313 eV

Positions:
N1 1.116 -1.322 -1.702
C2 0.279 -0.465 -1.477
C3 -0.380 0.449 -2.481
O4 0.155 0.153 -3.785
C5 -0.342 0.882 -4.767
F6 -1.636 0.741 -4.913
F7 -0.124 2.204 -4.604
F8 0.240 0.485 -5.891
O9 -0.236 -0.186 -0.265
C10 0.295 -0.923 0.808
C11 -0.336 -0.465 2.068
C12 0.192 -1.009 3.405
C13 -0.016 0.401 4.035
C14 -0.004 0.938 2.646
H15 1.349 -1.372 -2.711
H16 -1.481 0.289 -2.489
H17 -0.131 1.517 -2.207
H18 0.093 -2.010 0.609
H19 1.387 -0.803 0.829
H20 -1.437 -0.562 2.004
H21 1.227 -1.285 3.337
H22 -0.362 -1.841 3.860
H23 0.732 0.726 4.745
H24 -1.037 0.456 4.466
H25 -0.633 1.767 2.342
H26 0.988 1.206 2.302

Forces:
N1 2.508 -2.418 -1.175
C2 -2.389 2.239 -0.005
C3 -0.284 1.045 0.038
O4 0.222 -0.325 1.153
C5 0.640 0.569 -0.674
F6 -1.144 -0.130 -0.048
F7 0.126 -0.349 -0.078
F8 0.070 0.241 0.042
O9 -0.175 0.578 -0.561
C10 0.546 -1.608 -0.038
C11 -0.933 0.711 0.692
C12 -0.884 -0.578 0.600
C13 -0.732 -1.115 0.724
C14 0.213 0.760 -2.035
H15 -0.218 0.094 0.926
H16 0.755 0.206 0.109
H17 -0.438 -1.107 -0.317
H18 0.220 0.801 0.310
H19 -0.163 0.007 0.041
H20 0.476 -0.141 0.048
H21 0.581 -0.021 -0.026
H22 0.212 0.182 -0.143
H23 -0.022 0.212 0.118
H24 0.689 0.037 -0.057
H25 -0.319 0.088 0.223
H26 0.443 0.022 0.134